Computed electron affinities of radicals (gas phase, 298.15 K, machine-learned potential, ±0.5 kcal/mol)

radical	anion	electron affinity (kcal/mol)
[S]C=C=CCS	[S-]C=C=CCS	55.5
[S]CC=C=CS	[S-]CC=C=CS	56.2
CC#C[CH]C(N)=O	CC#C[CH-]C(N)=O	39.3
CC#CCC([NH])=O	CC#CCC([NH-])=O	66.2
COCN(C)C(=O)[CH]S	COCN(C)C(=O)[CH-]S	38.8
COCN(C)C(=O)C[S]	COCN(C)C(=O)C[S-]	59.9
[NH]c1cnccc1CO	[NH-]c1cnccc1CO	52.9
Nc1cnccc1C[O]	Nc1cnccc1C[O-]	62.8
N#C[CH]C(CN)C(=O)O	N#C[CH-]C(CN)C(=O)O	48.1
N#CC[C](CN)C(=O)O	N#CC[C-](CN)C(=O)O	53.9
N#CCC(CN)C([O])=O	N#CCC(CN)C(=O)[O-]	93.2
FC(F)C1CC[N]CC1	FC(F)C1CC[N-]CC1	25.1
CC(C[O])CO	CC(C[O-])CO	59.6
O=C1[CH]CC1C1CO1	O=C1[CH-]CC1C1CO1	47.1
O=C1CC[C]1C1CO1	O=C1CC[C-]1C1CO1	47.2
[NH]C=Cc1ccncc1	[NH-]C=Cc1ccncc1	48.9
[C]#CCCB[SiH3]	[C-]#CCCB[SiH3]	90.8
[O]c1ccccc1CO	[O-]c1ccccc1CO	61.3